**Computed tautomeric equilibria (isolated molecules, 298.15 K, ±0.7 kcal/mol)**

tautomer A: tautomer B, ΔH (A to B) (kcal/mol), ΔG (A to B) (kcal/mol), B at equilibrium (%)
COC(O)=c1ccc(=C(C)C)c(OC(C)=O)c1: COC(=O)c1ccc(C(C)C)c(OC(C)=O)c1, -48.0, -46.9, >99
C=C(O)Oc1cc(=C(O)OC)ccc1=C(C)C: COC(=O)c1ccc(C(C)C)c(OC(C)=O)c1, -71.8, -71.3, >99
COC(=O)C1C=CC(=C(C)C)C(OC(C)=O)=C1: COC(=O)c1ccc(C(C)C)c(OC(C)=O)c1, -33.0, -32.5, >99
C=C(O)Oc1cc(C(=O)OC)ccc1C(C)C: COC(=O)c1ccc(C(C)C)c(OC(C)=O)c1, -24.4, -24.8, >99